**Conformers of C#C[C@@H](CO)CC(C)=O, calculated (isolated molecules, atoms numbered as in the SMILES, hydrogens last, ±0.4 kJ/mol)**

conformer: shape, ΔE (kJ/mol)
- 1: C2-C3-C4-O5 172°; C3-C4-O5-H14 -80°; C2-C3-C6-C7 -71°; C3-C6-C7-C8 101°; hydrogen bond O5-H···O9 2.08 Å, 0.00
- 2: C2-C3-C4-O5 61°; C3-C4-O5-H14 -62°; C2-C3-C6-C7 168°; C3-C6-C7-C8 168°, 0.73
- 3: C2-C3-C4-O5 -150°; C3-C4-O5-H14 -49°; C2-C3-C6-C7 171°; C3-C6-C7-C8 -168°; hydrogen bond O5-H···O9 1.85 Å, 6.92
- 4: C2-C3-C4-O5 -177°; C3-C4-O5-H14 72°; C2-C3-C6-C7 74°; C3-C6-C7-C8 -159°, 8.50